Tautomers (computed, gas phase, 298.15 K, machine-learned potential, ±2 kJ/mol)

| tautomer A | tautomer B | ΔH (A to B) (kJ/mol) | ΔG (A to B) (kJ/mol) | B at equilibrium (%) |
| --- | --- | --- | --- | --- |
| CC(=O)Nc1ccc(Cl)nn1 | C=C(O)Nc1ccc(Cl)nn1 | 95.0 | 98.3 | <1 |
| CC(=O)Nc1ccc(Cl)nn1 | CC(O)=Nc1ccc(Cl)nn1 | 22.9 | 26.6 | <1 |
| CC(=O)Nc1ccc(Cl)nn1 | CC(=O)N=c1ccc(Cl)n[nH]1 | 22.2 | 24.7 | <1 |
| CC(=O)Nc1ccc(Cl)nn1 | C=C(O)N=c1ccc(Cl)n[nH]1 | 121.1 | 124.5 | <1 |
| CC(=O)Nc1ccc(NC(C)=O)nn1 | C=C(O)N=c1ccc(NC(=C)O)n[nH]1 | 223.0 | 227.0 | <1 |
| CC(=O)Nc1ccc(NC(C)=O)nn1 | C=C(O)Nc1ccc(NC(=C)O)nn1 | 199.1 | 203.7 | <1 |
| CC(=O)Nc1ccc(NC(C)=O)nn1 | C=C(O)N=c1ccc(NC(C)=O)n[nH]1 | 128.5 | 130.0 | <1 |
| CC(=O)Nc1ccc(NC(C)=O)nn1 | CC(=O)N=c1ccc(N=C(C)O)n[nH]1 | 48.7 | 52.5 | <1 |
| CC(=O)Nc1ccc(O)nn1 | CC(=O)N=c1ccc(O)n[nH]1 | 22.8 | 25.1 | <1 |
| CC(=O)Nc1ccc(O)nn1 | C=C(O)N=c1ccc(O)n[nH]1 | 124.1 | 127.9 | <1 |
| CC(=O)Nc1ccc(O)nn1 | CC(O)=Nc1ccc(=O)[nH]n1 | 10.1 | 12.9 | <1 |
| CC(=O)Nc1ccc(O)nn1 | C=C(O)N=c1ccc(=O)[nH][nH]1 | 157.1 | 158.5 | <1 |
| CC(=O)Nc1ccc(S(C)(=O)=O)nn1 | C=C(O)N=c1ccc(S(C)(=O)=O)n[nH]1 | 121.9 | 125.7 | <1 |
| CC(=O)Nc1ccc(S(C)(=O)=O)nn1 | C=C(O)Nc1ccc(S(C)(=O)=O)nn1 | 93.0 | 96.5 | <1 |
| CC(=O)Nc1ccc(S(C)(=O)=O)nn1 | CC(O)=Nc1ccc(S(C)(=O)=O)nn1 | 24.7 | 28.2 | <1 |
| CC(=O)Nc1ccc(S(C)(=O)=O)nn1 | CC(=O)N=c1ccc(S(C)(=O)=O)n[nH]1 | 24.5 | 27.0 | <1 |
| CC(=O)Nc1ccc([N+](=O)[O-])nn1 | CC(=O)N=c1ccc([N+](=O)[O-])n[nH]1 | 23.7 | 26.6 | <1 |
| CC(=O)Nc1ccc([N+](=O)[O-])nn1 | CC(O)=Nc1ccc([N+](=O)[O-])nn1 | 24.9 | 28.3 | <1 |
| CC(=O)Nc1ccc([N+](=O)[O-])nn1 | CC(=O)N=C1C=CC(=[N+]([O-])O)N=N1 | 140.7 | 142.4 | <1 |
| CC(=O)Nc1ccc([N+](=O)[O-])nn1 | C=C(O)N=c1ccc([N+](=O)[O-])n[nH]1 | 116.6 | 120.2 | <1 |
| CC(=O)Oc1ccc(-c2ccccc2)nn1 | C=C(O)Oc1ccc(-c2ccccc2)nn1 | 85.1 | 89.9 | <1 |
| CC(=O)Oc1ccc(Br)nn1 | C=C(O)Oc1ccc(Br)nn1 | 86.7 | 91.3 | <1 |
| CC(=O)Oc1ccc(C#N)nn1 | C=C(O)Oc1ccc(C#N)nn1 | 86.6 | 90.8 | <1 |